Conformers, computed (isolated molecules, atoms numbered as in the SMILES, hydrogens last, from a machine-learned potential, ±0.1 kcal/mol):

C=C[C@@H](S)OC/C=C\[S@](C)=O:

| conformer | shape | ΔE (kcal/mol) |
| --- | --- | --- |
| 1 | C1-C2-C3-S4 -119°; C2-C3-S4-H16 -157°; C2-C3-O5-C6 169°; C3-O5-C6-C7 -75°; O5-C6-C7-C8 126° | 0.00 |
| 2 | C1-C2-C3-S4 -122°; C2-C3-S4-H16 50°; C2-C3-O5-C6 166°; C3-O5-C6-C7 179°; O5-C6-C7-C8 149° | 0.56 |
| 3 | C1-C2-C3-S4 -122°; C2-C3-S4-H16 50°; C2-C3-O5-C6 167°; C3-O5-C6-C7 179°; O5-C6-C7-C8 159° | 0.56 |
| 4 | C1-C2-C3-S4 113°; C2-C3-S4-H16 -164°; C2-C3-O5-C6 171°; C3-O5-C6-C7 -74°; O5-C6-C7-C8 126° | 0.93 |
| 5 | C1-C2-C3-S4 122°; C2-C3-S4-H16 -168°; C2-C3-O5-C6 85°; C3-O5-C6-C7 162°; O5-C6-C7-C8 -57° | 2.10 |

C=C[C@@H](S)OC/C=C/SC:

| conformer | shape | ΔE (kcal/mol) |
| --- | --- | --- |
| 1 | C1-C2-C3-S4 -121°; C2-C3-S4-H15 50°; C2-C3-O5-C6 167°; C3-O5-C6-C7 178°; O5-C6-C7-C8 124° | 0.00 |
| 2 | C1-C2-C3-S4 118°; C2-C3-S4-H15 59°; C2-C3-O5-C6 84°; C3-O5-C6-C7 80°; O5-C6-C7-C8 11° | 2.18 |
| 3 | C1-C2-C3-S4 11°; C2-C3-S4-H15 -170°; C2-C3-O5-C6 -58°; C3-O5-C6-C7 -172°; O5-C6-C7-C8 4° | 2.47 |
| 4 | C1-C2-C3-S4 117°; C2-C3-S4-H15 179°; C2-C3-O5-C6 71°; C3-O5-C6-C7 176°; O5-C6-C7-C8 2° | 2.53 |
| 5 | C1-C2-C3-S4 124°; C2-C3-S4-H15 -176°; C2-C3-O5-C6 -52°; C3-O5-C6-C7 -168°; O5-C6-C7-C8 2° | 3.05 |